**Isomers, computed (isolated molecules, 298.15 K)**

**C7H12NOP (±0.02 eV)**

isomer: enthalpy above the lowest of these (eV)
- C#CC/C(CP(C)C)=N/O: 2.842
- CP(C)c1ccc(CN)o1: 0.299
- CP(C)/C=C/C=C/C(N)=O: 0.000

**C12H14O2 (±0.01 eV)**

- O=C(/C=C/CCO)Cc1ccccc1: 0.000
- O=C(/C=C\CCO)Cc1ccccc1: 0.015

**C12H16BF3N4O2S (±0.014 eV)**

- OB(O)/C(=N/[C@@H]1CCC[C@@]2(C(F)(F)F)SCC[C@@H]12)n1cncn1: 0.000
- OB(O)/C(=N/[C@@H]1CCC[C@@]2(C(F)(F)F)SCC[C@H]12)n1cncn1: 0.359
- OB(O)/C(=N/[C@@H]1CCC[C@]2(C(F)(F)F)SCC[C@H]12)n1cncn1: 0.081
- OB(O)/C(=N\[C@@H]1CCC[C@@]2(C(F)(F)F)SCC[C@@H]12)n1cncn1: 0.036

**C9H18OSSi (±0.02 eV)**

- C[Si](C)(C)CC(=O)SCC1CC1: 0.000
- C=C[C@@H](O/C=C\SC)[Si](C)(C)C: 1.316
- C=C[C@@H](O/C=C\[Si](C)(C)C)SC: 1.044
- C[Si](C)(C)CSC(=O)CC1CC1: 0.111

**C8H15NO2S (±0.01 eV)**

- C=CCC/N=C(\C[S@@](C)=O)OC: 0.000
- C=CCC/N=C(/C[S@@](C)=O)OC: 0.181

**C8H12O5 (±0.01 eV)**

- COC[C@@H]1COC(=O)[C@@H]1C(=O)OC: 0.071
- COC[C@@H]1COC(=O)[C@H]1C(=O)OC: 0.000